# Computed bond lengths and angles (isolated molecules, atoms numbered as in the SMILES, hydrogens last)

## C[C@H]([C@@H]1CCSC1)[C@]1(/C=N/O)CCCN1

bond: length (Å)
- C1-C2: 1.529
- C2-C3: 1.536
- C3-C4: 1.528
- C4-C5: 1.519
- C5-S6: 1.823
- S6-C7: 1.826
- C2-C8: 1.549
- C8-C9: 1.511
- C9=N10: 1.271
- N10-O11: 1.404
- C8-C12: 1.560
- C12-C13: 1.534
- C13-C14: 1.518
- C14-N15: 1.462
- C7-C3: 1.531
- N15-C8: 1.466

angle: value (degrees)
- C1-C2-C3: 113.4
- C1-C2-C8: 112.2
- C3-C2-C8: 113.4
- C2-C3-C4: 113.1
- C2-C3-C7: 116.4
- C4-C3-C7: 105.5
- C3-C4-C5: 106.1
- C4-C5-S6: 105.3
- C5-S6-C7: 94.2
- S6-C7-C3: 106.4
- C2-C8-C9: 111.1
- C2-C8-C12: 110.7
- C2-C8-N15: 110.2
- C9-C8-C12: 108.1

## C[C@H]([C@H]1CCSC1)[C@]1(F)CCSC1

bond: length (Å)
- C1-C2: 1.528
- C2-C3: 1.539
- C3-C4: 1.528
- C4-C5: 1.521
- C5-S6: 1.825
- S6-C7: 1.821
- C2-C8: 1.530
- C8-F9: 1.408
- C8-C10: 1.521
- C10-C11: 1.519
- C11-S12: 1.817
- S12-C13: 1.822
- C7-C3: 1.530
- C13-C8: 1.527

angle: value (degrees)
- C1-C2-C3: 112.6
- C1-C2-C8: 111.1
- C3-C2-C8: 112.8
- C2-C3-C4: 116.4
- C2-C3-C7: 111.6
- C4-C3-C7: 105.7
- C3-C4-C5: 106.0
- C4-C5-S6: 105.9
- C5-S6-C7: 93.9
- S6-C7-C3: 106.7
- C2-C8-F9: 108.4
- C2-C8-C10: 114.2
- C2-C8-C13: 113.6
- F9-C8-C10: 106.3

## C[C@H]([C@@H]1CCSC1)[C@]1(F)CCSC1

bond: length (Å)
- C1-C2: 1.528
- C2-C3: 1.539
- C3-C4: 1.528
- C4-C5: 1.521
- C5-S6: 1.824
- S6-C7: 1.825
- C2-C8: 1.531
- C8-F9: 1.407
- C8-C10: 1.521
- C10-C11: 1.519
- C11-S12: 1.819
- S12-C13: 1.822
- C7-C3: 1.529
- C13-C8: 1.526

angle: value (degrees)
- C1-C2-C3: 113.3
- C1-C2-C8: 110.9
- C3-C2-C8: 112.6
- C2-C3-C4: 113.8
- C2-C3-C7: 115.5
- C4-C3-C7: 105.3
- C3-C4-C5: 106.1
- C4-C5-S6: 105.6
- C5-S6-C7: 94.2
- S6-C7-C3: 106.1
- C2-C8-F9: 108.2
- C2-C8-C10: 114.7
- C2-C8-C13: 113.8
- F9-C8-C10: 106.1

## C[C@H]([C@@H]1CCSC1)[C@@]1(F)CCSC1

bond: length (Å)
- C1-C2: 1.528
- C2-C3: 1.537
- C3-C4: 1.528
- C4-C5: 1.521
- C5-S6: 1.825
- S6-C7: 1.825
- C2-C8: 1.531
- C8-F9: 1.408
- C8-C10: 1.520
- C10-C11: 1.519
- C11-S12: 1.818
- S12-C13: 1.821
- C7-C3: 1.528
- C13-C8: 1.528

angle: value (degrees)
- C1-C2-C3: 113.6
- C1-C2-C8: 110.5
- C3-C2-C8: 112.9
- C2-C3-C4: 113.9
- C2-C3-C7: 115.8
- C4-C3-C7: 105.2
- C3-C4-C5: 106.0
- C4-C5-S6: 105.5
- C5-S6-C7: 94.1
- S6-C7-C3: 106.0
- C2-C8-F9: 108.3
- C2-C8-C10: 115.5
- C2-C8-C13: 112.6
- F9-C8-C10: 106.3

## C[C@H]([C@H]1CCSC1)[C@H]1CC[C@H]1Cn1ncnc1C#N

bond: length (Å)
- C1-C2: 1.530
- C2-C3: 1.535
- C3-C4: 1.530
- C4-C5: 1.521
- C5-S6: 1.822
- S6-C7: 1.821
- C2-C8: 1.522
- C8-C9: 1.548
- C9-C10: 1.541
- C10-C11: 1.547
- C11-C12: 1.520
- C12-N13: 1.456
- N13:N14: 1.342
- N14:C15: 1.327
- C15:N16: 1.352
- N16:C17: 1.324
- C17-C18: 1.425
- C18#N19: 1.158
- C7-C3: 1.530
- C11-C8: 1.562
- C17:N13: 1.348

angle: value (degrees)
- C1-C2-C3: 110.7
- C1-C2-C8: 108.9
- C3-C2-C8: 112.7
- C2-C3-C4: 113.1
- C2-C3-C7: 113.6
- C4-C3-C7: 104.5
- C3-C4-C5: 107.2
- C4-C5-S6: 106.0
- C5-S6-C7: 93.9
- S6-C7-C3: 107.0
- C2-C8-C9: 122.9
- C2-C8-C11: 120.8
- C9-C8-C11: 88.0
- C8-C9-C10: 88.2

## C[C@H]([C@@H]1CCSC1)[C@H]1CC[C@@H]1Cn1ncnc1C#N

bond: length (Å)
- C1-C2: 1.528
- C2-C3: 1.533
- C3-C4: 1.528
- C4-C5: 1.522
- C5-S6: 1.824
- S6-C7: 1.820
- C2-C8: 1.529
- C8-C9: 1.547
- C9-C10: 1.542
- C10-C11: 1.544
- C11-C12: 1.511
- C12-N13: 1.455
- N13:N14: 1.342
- N14:C15: 1.328
- C15:N16: 1.352
- N16:C17: 1.324
- C17-C18: 1.425
- C18#N19: 1.158
- C7-C3: 1.530
- C11-C8: 1.555
- C17:N13: 1.348

angle: value (degrees)
- C1-C2-C3: 110.4
- C1-C2-C8: 112.1
- C3-C2-C8: 113.2
- C2-C3-C4: 114.9
- C2-C3-C7: 112.1
- C4-C3-C7: 104.7
- C3-C4-C5: 106.8
- C4-C5-S6: 105.8
- C5-S6-C7: 93.9
- S6-C7-C3: 107.0
- C2-C8-C9: 118.1
- C2-C8-C11: 121.9
- C9-C8-C11: 87.9
- C8-C9-C10: 88.8